Calculated isomers (isolated molecules, 298.15 K, ±1.2 kJ/mol)

**C11H12O2S**

isomer	enthalpy above the lowest of these (kJ/mol)
CC(=O)Oc1cccc(/C=C\CS)c1	3.9
CC(=O)Oc1cccc(/C=C/CS)c1	0.0

**C9H15BrN2O**

isomer	enthalpy above the lowest of these (kJ/mol)
N[C@@H]1[C@@H](C=O)CC[C@@H]2CNC[C@@]21Br	0.0
N[C@@H]1[C@H](C=O)CC[C@@H]2CNC[C@@]21Br	15.7
N[C@@H]1[C@@H](C=O)CC[C@H]2CNC[C@]21Br	9.7
N[C@@H]1[C@H](C=O)CC[C@H]2CNC[C@@]21Br	15.3

**C15H23N5O2**

isomer	enthalpy above the lowest of these (kJ/mol)
NCc1ccc(CN[C@@]23NC[C@H](C=O)C[C@@H]2OC[C@H]3N)nc1	0.2
NCc1ccc(CN[C@@]23NC[C@@H](C=O)C[C@H]2OC[C@H]3N)nc1	36.1
NCc1ccc(CN[C@@]23NC[C@@H](C=O)C[C@@H]2OC[C@H]3N)nc1	0.0
NCc1ccc(CN[C@@]23NC[C@@H](C=O)C[C@@H]2OC[C@@H]3N)nc1	11.0

**C12H9FN4O3S2**

isomer	enthalpy above the lowest of these (kJ/mol)
C#C[C@@]12NCO[C@@H]1[C@@H](F)[C@H](C#Cc1nnsc1[N+](=O)[O-])CS2	8.2
C#C[C@@]12NCO[C@@H]1[C@H](F)[C@H](C#Cc1nnsc1[N+](=O)[O-])CS2	7.3
C#C[C@@]12NCO[C@@H]1[C@H](F)[C@@H](C#Cc1nnsc1[N+](=O)[O-])CS2	0.0
C#C[C@@]12NCO[C@H]1[C@@H](F)[C@@H](C#Cc1nnsc1[N+](=O)[O-])CS2	25.7